# Tautomeric equilibria, calculated (gas phase, 298.15 K, ±0.013 to 0.04 eV)

tautomer A                             tautomer B                           ΔH (A to B) (eV)  ΔG (A to B) (eV)
C=C(O)CNC(=O)c1cccc(C(C)(C)C)c1        CC(=O)CNC(=O)c1cccc(C(C)(C)C)c1      -0.463            -0.536
CC(O)=CN=C(O)c1cccc(C(C)(C)C)c1        CC(=O)CNC(=O)c1cccc(C(C)(C)C)c1      -0.751            -0.796
CC(O)=CNC(=O)c1cccc(C(C)(C)C)c1        CC(=O)CNC(=O)c1cccc(C(C)(C)C)c1      -0.304            -0.374
C=C(O)CN=C(O)c1cccc(C(C)(C)C)c1        CC(=O)CNC(=O)c1cccc(C(C)(C)C)c1      -1.142            -1.207
C=C(O)Nc1cscn1                         CC(=O)Nc1cscn1                       -1.107            -1.129
CC(O)=Nc1cscn1                         CC(=O)Nc1cscn1                       -0.311            -0.350
CC#CN=C(S)NC                           CC#CNC(=S)NC                         -0.293            -0.286
CC#CNC(S)=NC                           CC#CNC(=S)NC                         -0.591            -0.569
CSC1=NCC(=S)C=N1                       CSc1ncc(S)cn1                        -1.085            -1.108
OC=CC(O)F                              O=CCC(O)F                            -0.426            -0.407
N#CCN=C(O)OCF                          N#CCNC(=O)OCF                        -0.778            -0.787
COC(=O)c1ncnnc1C=C(O)C1SCCC1(Cl)OC     COC(=O)c1ncnnc1CC(=O)C1SCCC1(Cl)OC   -0.092            -0.099
COC(=O)C1N=CN=NC1=CC(=O)C1SCCC1(Cl)OC  COC(=O)c1ncnnc1CC(=O)C1SCCC1(Cl)OC   -1.387            -1.364
COC(=O)C1=NC=NNC1=CC(=O)C1SCCC1(Cl)OC  COC(=O)c1ncnnc1CC(=O)C1SCCC1(Cl)OC   -0.136            -0.138
COC(=O)C1=NC=NNC1=CC(O)=C1SCCC1(Cl)OC  COC(=O)c1ncnnc1CC(=O)C1SCCC1(Cl)OC   -0.617            -0.585
COC(O)=C1C=Nc2cc(S(C)(=O)=O)ccc21      COC(=O)c1c[nH]c2cc(S(C)(=O)=O)ccc12  -1.310            -1.303
COC(=O)C1C=Nc2cc(S(C)(=O)=O)ccc21      COC(=O)c1c[nH]c2cc(S(C)(=O)=O)ccc12  -0.761            -0.758
OC=C1CC(F)CO1                          O=CC1CC(F)CO1                        -0.204            -0.215
COC(=O)NC=[N+]([O-])O                  COC(=O)NC[N+](=O)[O-]                -0.463            -0.447
COC(O)=NC=[N+]([O-])O                  COC(=O)NC[N+](=O)[O-]                -0.977            -1.022
COC(O)=NC[N+](=O)[O-]                  COC(=O)NC[N+](=O)[O-]                -0.820            -0.864
CC1(Cl)CCC(=[N+]([O-])O)CCC1C#N        CC1(Cl)CCC([N+](=O)[O-])CCC1C#N      -0.375            -0.383